**Conformers, calculated (gas phase, atoms numbered as in the SMILES, hydrogens last, ±0.1 kcal/mol)**

CC(C)[C@]1(CNc2ccccc2)C[C@@H]2CCNC[C@@H]2CN1:

{"conformer": "1", "shape": "C1-C2-C4-C5 174°; C2-C4-C5-N6 58°; C4-C5-N6-C7 177°; C5-N6-C7-C8 167°; C2 on C4 equatorial; C5 on C4 axial; C15 on C14 equatorial; C18 on C19 axial; C13 on C14 axial; C20 on C19 equatorial", "relative_energy_kcal_per_mol": 0.00}
{"conformer": "2", "shape": "C1-C2-C4-C5 79°; C2-C4-C5-N6 -62°; C4-C5-N6-C7 -173°; C5-N6-C7-C8 -20°; C2 on C4 equatorial; C5 on C4 axial; C15 on C14 equatorial; C18 on C19 axial; C13 on C14 axial; C20 on C19 equatorial", "relative_energy_kcal_per_mol": 2.53}
{"conformer": "3", "shape": "C1-C2-C4-C5 -49°; C2-C4-C5-N6 86°; C4-C5-N6-C7 -180°; C5-N6-C7-C8 165°; C2 on C4 equatorial; C5 on C4 axial; C15 on C14 equatorial; C18 on C19 axial; C13 on C14 axial; C20 on C19 equatorial", "relative_energy_kcal_per_mol": 2.60}
{"conformer": "4", "shape": "C1-C2-C4-C5 76°; C2-C4-C5-N6 175°; C4-C5-N6-C7 -171°; C5-N6-C7-C8 16°; C2 on C4 axial; C5 on C4 equatorial; C15 on C14 axial; C18 on C19 equatorial; C13 on C14 equatorial; C20 on C19 axial", "relative_energy_kcal_per_mol": 3.46}
{"conformer": "5", "shape": "C1-C2-C4-C5 74°; C2-C4-C5-N6 89°; C4-C5-N6-C7 -159°; C5-N6-C7-C8 165°; C2 on C4 axial; C5 on C4 equatorial; C15 on C14 axial; C18 on C19 equatorial; C13 on C14 equatorial; C20 on C19 axial", "relative_energy_kcal_per_mol": 3.74}

C=CN1CCC(O)CC1:

{"conformer": "1", "shape": "C1-C2-N3-C4 -7°; C5-C6-O7-H18 -58°", "relative_energy_kcal_per_mol": 0.00}
{"conformer": "2", "shape": "C1-C2-N3-C4 144°; C5-C6-O7-H18 -58°", "relative_energy_kcal_per_mol": 0.03}
{"conformer": "3", "shape": "C1-C2-N3-C4 -7°; C5-C6-O7-H18 61°", "relative_energy_kcal_per_mol": 0.08}
{"conformer": "4", "shape": "C1-C2-N3-C4 11°; C5-C6-O7-H18 61°", "relative_energy_kcal_per_mol": 0.92}
{"conformer": "5", "shape": "C1-C2-N3-C4 -148°; C5-C6-O7-H18 -57°", "relative_energy_kcal_per_mol": 1.05}

CC(=O)NC#Cn1cnnn1:

{"conformer": "1", "shape": "C1-C2-N4-C5 0°", "relative_energy_kcal_per_mol": 0.00}
{"conformer": "2", "shape": "C1-C2-N4-C5 177°", "relative_energy_kcal_per_mol": 1.68}
{"conformer": "3", "shape": "C1-C2-N4-C5 0°", "relative_energy_kcal_per_mol": 2.65}

O=[N+]([O-])[C@H]1CC[C@H](S(=O)(=O)Nc2coc(C(F)(F)F)c2)[C@@H]1O:

{"conformer": "1", "shape": "O1-N2-C4-C5 -162°; C6-C7-S8-O9 66°; C7-S8-N11-C12 -64°; S8-N11-C12-C13 119°; O14-C15-C16-F17 60°; hydrogen bond N11-H···O22 2.18 Å; hydrogen bond O22-H···O1 2.15 Å", "relative_energy_kcal_per_mol": 0.00}
{"conformer": "2", "shape": "O1-N2-C4-C5 -92°; C6-C7-S8-O9 69°; C7-S8-N11-C12 -64°; S8-N11-C12-C13 -48°; O14-C15-C16-F17 -60°; hydrogen bond O22-H···O10 1.98 Å", "relative_energy_kcal_per_mol": 2.06}
{"conformer": "3", "shape": "O1-N2-C4-C5 -91°; C6-C7-S8-O9 54°; C7-S8-N11-C12 -62°; S8-N11-C12-C13 -72°; O14-C15-C16-F17 180°; hydrogen bond O22-H···O10 1.91 Å", "relative_energy_kcal_per_mol": 2.53}
{"conformer": "4", "shape": "O1-N2-C4-C5 -28°; C6-C7-S8-O9 -60°; C7-S8-N11-C12 61°; S8-N11-C12-C13 46°; O14-C15-C16-F17 59°; hydrogen bond O22-H···O9 1.99 Å", "relative_energy_kcal_per_mol": 3.10}

O=[N+]([O-])[C@H]1CC[C@@H](S(=O)(=O)Nc2coc(C(F)(F)F)c2)[C@@H]1O:

{"conformer": "1", "shape": "O1-N2-C4-C5 -147°; C6-C7-S8-O9 74°; C7-S8-N11-C12 65°; S8-N11-C12-C13 -113°; O14-C15-C16-F17 -179°; hydrogen bond O22-H···O1 2.16 Å", "relative_energy_kcal_per_mol": 0.00}
{"conformer": "2", "shape": "O1-N2-C4-C5 -154°; C6-C7-S8-O9 73°; C7-S8-N11-C12 64°; S8-N11-C12-C13 66°; O14-C15-C16-F17 61°; hydrogen bond O22-H···O1 2.14 Å", "relative_energy_kcal_per_mol": 0.02}
{"conformer": "3", "shape": "O1-N2-C4-C5 -77°; C6-C7-S8-O9 167°; C7-S8-N11-C12 -78°; S8-N11-C12-C13 -50°; O14-C15-C16-F17 -179°", "relative_energy_kcal_per_mol": 1.19}
{"conformer": "4", "shape": "O1-N2-C4-C5 -59°; C6-C7-S8-O9 38°; C7-S8-N11-C12 -61°; S8-N11-C12-C13 -43°; O14-C15-C16-F17 -178°; hydrogen bond O22-H···O10 2.20 Å", "relative_energy_kcal_per_mol": 2.76}

NC[C@H](CCCl)c1ccco1:

{"conformer": "1", "shape": "H12-N1-C2-C3 -62°; N1-C2-C3-C4 -174°; C2-C3-C4-C5 179°; C3-C4-C5-Cl6 -64°; C2-C3-C7-C8 -112°", "relative_energy_kcal_per_mol": 0.00}
{"conformer": "2", "shape": "H12-N1-C2-C3 -179°; N1-C2-C3-C4 49°; C2-C3-C4-C5 51°; C3-C4-C5-Cl6 59°; C2-C3-C7-C8 -117°", "relative_energy_kcal_per_mol": 0.59}
{"conformer": "3", "shape": "H12-N1-C2-C3 61°; N1-C2-C3-C4 -177°; C2-C3-C4-C5 178°; C3-C4-C5-Cl6 -177°; C2-C3-C7-C8 -111°", "relative_energy_kcal_per_mol": 0.83}
{"conformer": "4", "shape": "H12-N1-C2-C3 54°; N1-C2-C3-C4 60°; C2-C3-C4-C5 174°; C3-C4-C5-Cl6 -64°; C2-C3-C7-C8 -107°", "relative_energy_kcal_per_mol": 0.98}
{"conformer": "5", "shape": "H12-N1-C2-C3 -165°; N1-C2-C3-C4 -63°; C2-C3-C4-C5 -177°; C3-C4-C5-Cl6 -65°; C2-C3-C7-C8 -116°", "relative_energy_kcal_per_mol": 1.29}